**Calculated effects of one substituent (isolated molecules, 298.15 K, machine-learned potential, ±2 kJ/mol)**

Bond dissociation enthalpy:

substituent: molecule, product, bond dissociation enthalpy (kJ/mol)
- methylsulfinyl: CS(=O)COC(=O)OCc1ccc(C#N)cc1, CS(=O)[CH]OC(=O)OCc1ccc(C#N)cc1 + [H], 418
- methoxycarbonyl: COC(=O)COC(=O)OCc1ccc(C#N)cc1, COC(=O)[CH]OC(=O)OCc1ccc(C#N)cc1 + [H], 395
- fluoromethyl: N#Cc1ccc(COC(=O)OCCF)cc1, N#Cc1ccc(COC(=O)O[CH]CF)cc1 + [H], 412
- H: COC(=O)OCc1ccc(C#N)cc1, [CH2]OC(=O)OCc1ccc(C#N)cc1 + [H], 419
- isopropenyl: C=C(C)COC(=O)OCc1ccc(C#N)cc1, C=C(C)[CH]OC(=O)OCc1ccc(C#N)cc1 + [H], 359
- oxiranyl: N#Cc1ccc(COC(=O)OCC2CO2)cc1, N#Cc1ccc(COC(=O)O[CH]C2CO2)cc1 + [H], 407

- oxiranyl: O=C(O)N(c1ccc(F)cc1)C1CO1, O=[C]N(c1ccc(F)cc1)C1CO1 + [OH], 453
- tert-butyl: CC(C)(C)N(C(=O)O)c1ccc(F)cc1, CC(C)(C)N([C]=O)c1ccc(F)cc1 + [OH], 447
- 2-furyl: O=C(O)N(c1ccc(F)cc1)c1ccco1, O=[C]N(c1ccc(F)cc1)c1ccco1 + [OH], 449
- benzyl: O=C(O)N(Cc1ccccc1)c1ccc(F)cc1, O=[C]N(Cc1ccccc1)c1ccc(F)cc1 + [OH], 449
- 2-thienyl: O=C(O)N(c1ccc(F)cc1)c1cccs1, O=[C]N(c1ccc(F)cc1)c1cccs1 + [OH], 453
- hydroxymethyl: O=C(O)N(CO)c1ccc(F)cc1, O=[C]N(CO)c1ccc(F)cc1 + [OH], 455
- ethyl: CCN(C(=O)O)c1ccc(F)cc1, CCN([C]=O)c1ccc(F)cc1 + [OH], 448
- H: O=C(O)Nc1ccc(F)cc1, O=[C]Nc1ccc(F)cc1 + [OH], 457

Exchange of chlorine for hydroxyl with O:

substituent: molecule, product, reaction enthalpy (kJ/mol)
- cyclopropyl: CC(=O)CC(Cl)C1CC1, CC(=O)CC(O)C1CC1 + Cl, 13
- H: CC(=O)CCCl, CC(=O)CCO + Cl, 16
- 2-oxopropyl: CC(=O)CC(Cl)CC(C)=O, CC(=O)CC(O)CC(C)=O + Cl, 9
- phenoxy: CC(=O)CC(Cl)Oc1ccccc1, CC(=O)CC(O)Oc1ccccc1 + Cl, -10
- fluoromethyl: CC(=O)CC(Cl)CF, CC(=O)CC(O)CF + Cl, 11
- 4-pyridyl: CC(=O)CC(Cl)c1ccncc1, CC(=O)CC(O)c1ccncc1 + Cl, 7